One bond to hydrogen stretched or pressed: computed positions (Å) and forces (eV/Å, ±0.009); atoms in the order of the SMILES, hydrogens last

molecule                                bond    relaxed length (Å)  length (Å)  force on H, away from its neighbour (eV/Å)  energy above the relaxed shape (eV)
CC(=O)[C@@H]1C=C1c1ccc(C#N)cc1          C5–H19  1.08                0.99        4.02                                        0.16
[N-]=[N+]=NC(=O)[C@@H]1CCC[C@@H](CN)C1  C6–H14  1.10                1.01        3.67                                        0.15
C=C/C=N/CC(=O)OC                        C9–H16  1.09                1.30        -4.12                                       0.55

**CC(=O)[C@@H]1C=C1c1ccc(C#N)cc1**

Positions:
C1 2.92 0.26 -1.36
C2 2.44 1.63 -0.96
O3 2.62 2.60 -1.66
C4 1.71 1.76 0.34
C5 1.96 0.79 1.47
C6 0.84 0.63 0.84
C7 -0.42 -0.02 0.59
C8 -1.25 0.45 -0.43
C9 -2.47 -0.16 -0.68
C10 -2.86 -1.26 0.09
C11 -4.12 -1.90 -0.16
N12 -5.13 -2.41 -0.36
C13 -2.03 -1.74 1.11
C14 -0.82 -1.12 1.36
H15 3.61 -0.14 -0.62
H16 2.08 -0.44 -1.42
H17 3.41 0.33 -2.33
H18 1.44 2.79 0.56
H19 2.59 0.54 2.19
H20 -0.93 1.30 -1.02
H21 -3.12 0.19 -1.47
H22 -2.35 -2.59 1.70
H23 -0.17 -1.48 2.15

Forces:
C1 0.00 -0.01 0.02
C2 -0.01 0.03 -0.02
O3 0.00 -0.02 0.01
C4 -0.04 -0.01 0.00
C5 -2.58 0.95 -2.88
C6 0.01 0.04 -0.04
C7 0.03 0.02 0.01
C8 0.02 0.02 -0.02
C9 -0.01 0.00 0.00
C10 0.01 0.00 0.01
C11 -0.01 0.00 -0.01
N12 0.00 0.00 0.00
C13 0.01 -0.01 0.02
C14 -0.01 0.00 -0.01
H15 0.00 0.00 -0.01
H16 0.00 0.00 0.00
H17 0.01 0.00 -0.01
H18 0.01 -0.01 0.00
H19 2.59 -0.98 2.92
H20 -0.01 -0.01 0.01
H21 0.00 0.00 -0.01
H22 -0.01 0.00 0.00
H23 0.00 0.00 0.00

**[N-]=[N+]=NC(=O)[C@@H]1CCC[C@@H](CN)C1**

Positions:
N1 3.11 -1.17 4.32
N2 2.66 -0.87 3.33
N3 2.23 -0.59 2.20
C4 1.01 0.15 2.26
O5 0.50 0.49 3.29
C6 0.46 0.41 0.88
C7 -0.47 1.62 0.87
C8 -1.06 1.83 -0.51
C9 -1.80 0.58 -0.99
C10 -0.90 -0.66 -0.97
C11 0.14 -0.62 -2.09
N12 0.89 -1.87 -2.14
C13 -0.27 -0.85 0.41
H14 1.25 0.57 0.27
H15 0.07 2.51 1.20
H16 -1.26 1.45 1.60
H17 -1.75 2.68 -0.49
H18 -0.27 2.10 -1.22
H19 -2.20 0.74 -1.99
H20 -2.65 0.41 -0.33
H21 -1.53 -1.53 -1.17
H22 -0.37 -0.38 -3.03
H23 0.86 0.18 -1.91
H24 0.29 -2.62 -2.45
H25 1.64 -1.81 -2.80
H26 0.41 -1.69 0.38
H27 -1.06 -1.07 1.13

Forces:
N1 -0.03 0.01 -0.05
N2 0.05 -0.02 0.08
N3 -0.02 0.01 -0.05
C4 -0.09 0.00 0.05
O5 0.01 0.00 0.03
C6 -2.66 -0.55 2.09
C7 -0.06 -0.04 0.05
C8 0.01 -0.02 -0.02
C9 -0.02 0.00 0.04
C10 0.04 0.01 -0.02
C11 -0.01 0.01 0.02
N12 0.01 -0.01 -0.01
C13 -0.10 -0.04 0.06
H14 2.85 0.58 -2.24
H15 0.01 0.02 0.00
H16 0.00 0.02 0.00
H17 0.00 0.01 0.00
H18 0.00 0.00 0.00
H19 0.00 0.00 -0.01
H20 0.01 0.00 -0.01
H21 -0.01 -0.01 0.00
H22 0.00 0.00 0.00
H23 0.01 0.01 0.01
H24 0.00 0.00 0.00
H25 -0.01 0.00 0.01
H26 0.01 0.00 -0.01
H27 0.01 -0.01 -0.02

**C=C/C=N/CC(=O)OC**

Positions:
C1 1.43 -3.27 1.74
C2 1.75 -2.08 1.23
C3 0.93 -1.42 0.22
N4 1.24 -0.28 -0.25
C5 0.32 0.29 -1.20
C6 -0.68 1.18 -0.49
O7 -1.14 0.96 0.59
O8 -1.01 2.24 -1.25
C9 -2.00 3.09 -0.67
H10 2.04 -3.75 2.49
H11 0.54 -3.79 1.42
H12 2.64 -1.54 1.55
H13 0.03 -1.96 -0.10
H14 0.86 0.88 -1.94
H15 -0.27 -0.47 -1.73
H16 -2.18 4.05 -1.53
H17 -2.92 2.55 -0.49
H18 -1.64 3.49 0.28

Forces:
C1 0.01 0.01 -0.01
C2 0.01 -0.01 0.00
C3 0.01 -0.01 0.01
N4 0.01 0.01 0.01
C5 -0.02 0.01 -0.02
C6 -0.02 0.02 0.04
O7 0.00 0.01 0.00
O8 -0.09 0.18 -0.08
C9 -0.41 2.56 -2.43
H10 0.00 0.00 0.00
H11 -0.01 0.00 0.00
H12 -0.01 0.00 0.00
H13 -0.01 0.00 0.00
H14 0.00 0.00 0.01
H15 0.00 0.00 0.00
H16 0.57 -3.02 2.74
H17 -0.04 0.11 -0.15
H18 0.00 0.15 -0.12